**Proton affinities (calculated, isolated molecules, 298.15 K, machine-learned potential, ±2 kJ/mol)**

C=COC(C=C)C(=C)C

ion formed: atom, proton affinity (kJ/mol)
C=C[OH+]C(C=C)C(=C)C: O, 810

O=CCC(O)CC(F)(F)F

OC(CC=[OH+])CC(F)(F)F: O, 817
O=CCC([OH2+])CC(F)(F)F: O, 817

CS(=O)(=O)c1cc2cccc(C3CC3)c2[nH]1

CS(=O)(=[OH+])c1cc2cccc(C3CC3)c2[nH]1: O, 831

C#Cc1csc(N(C)C)n1

C#Cc1csc(N(C)C)[nH+]1: N, 956
C#Cc1csc([NH+](C)C)n1: N, 885

COC(=O)CNC(=O)NCBr

COC(=O)CNC(=[OH+])NCBr: O, 909